Bond dissociation enthalpies (computed, isolated molecules, 298.15 K, some bonds left out, ±2 kJ/mol)

COOCc1ccc(N)cc1

bond: radicals formed, bond dissociation enthalpy (kJ/mol)
O-O: methoxy radical (C[O]) + Nc1ccc(C[O])cc1, 164.7
C-O: CO[O] + [CH2]c1ccc(N)cc1, 235.0
C-O: methyl radical ([CH3]) + Nc1ccc(CO[O])cc1, 281.4
N-H: COOCc1ccc([NH])cc1 + hydrogen atom ([H]), 380.9
C-N: COOCc1cc[c]cc1 + amino radical ([NH2]), 437.0
C-H: COOCc1[c]cc(N)cc1 + hydrogen atom ([H]), 471.4
C-H: COOCc1c[c]c(N)cc1 + hydrogen atom ([H]), 473.6

C#CC(N)C(=O)OCC=O

C-N: C#C[CH]C(=O)OCC=O + amino radical ([NH2]), 294.8
C-H: C#C[C](N)C(=O)OCC=O + hydrogen atom ([H]), 298.4
C-C: C#C[CH]N + O=[C]OCC=O, 310.2
C-C: C#CC(N)C(=O)O[CH2] + formyl radical ([CH]=O), 339.7
C-H: C#CC(N)C(=O)OC[C]=O + hydrogen atom ([H]), 375.6
C-H: C#CC(N)C(=O)O[CH]C=O + hydrogen atom ([H]), 375.9
C-O: C#CC(N)[C]=O + [O]CC=O, 416.9
C-C: [C]#C + N[CH]C(=O)OCC=O, 422.4
N-H: C#CC([NH])C(=O)OCC=O + hydrogen atom ([H]), 429.8
C-H: [C]#CC(N)C(=O)OCC=O + hydrogen atom ([H]), 559.0

COc1ccc(-c2cc(CF)[nH]n2)cc1

C-O: methyl radical ([CH3]) + [O]c1ccc(-c2cc(CF)[nH]n2)cc1, 260.1
C-H: COc1ccc(-c2cc([CH]F)[nH]n2)cc1 + hydrogen atom ([H]), 369.2
N-H: COc1ccc(C2=N[N]C(CF)=C2)cc1 + hydrogen atom ([H]), 405.9
C-H: [CH2]Oc1ccc(-c2cc(CF)[nH]n2)cc1 + hydrogen atom ([H]), 408.1
C-F: [CH2]c1cc(-c2ccc(OC)cc2)n[nH]1 + fluorine atom ([F]), 409.9
C-O: methoxy radical (C[O]) + FCc1cc(-c2cc[c]cc2)n[nH]1, 426.7
C-C: COc1ccc(-c2c[c][nH]n2)cc1 + [CH2]F, 461.8
C-H: COc1c[c]c(-c2cc(CF)[nH]n2)cc1 + hydrogen atom ([H]), 469.2
C-H: COc1[c]cc(-c2cc(CF)[nH]n2)cc1 + hydrogen atom ([H]), 470.3
C-H: COc1ccc(-c2[c]c(CF)[nH]n2)cc1 + hydrogen atom ([H]), 502.2
C-C: COc1cc[c]cc1 + FCc1c[c]n[nH]1, 524.6